## Computed proton affinities (isolated molecules, 298.15 K, ±0.4 kcal/mol)

### CSCB(O)O

ion formed: atom; proton affinity (kcal/mol)
C[SH+]CB(O)O: S; 203.6
CSCB(O)[OH2+]: O; 178.4

### CSCCc1ccccc1

C[SH+]CCc1ccccc1: S; 207.2

### CSCCl

C[SH+]CCl: S; 190.5

### CSCF

C[SH+]CF: S; 188.7